Reaction enthalpies from bond strengths (calculated, isolated molecules, 298.15 K, bond dissociation enthalpies in kJ/mol, from a machine-learned potential, ±2 kJ/mol)

N#CC=C(C1CC1)C(F)(F)F + N (ammonia) → NC(F)(F)F + N#CC=CC1CC1
Broken: C-C in N#CC=C(C1CC1)C(F)(F)F 432.8, N-H in N (ammonia) 448.6
Formed: C-N in NC(F)(F)F 436.3, C-H in N#CC=CC1CC1 450.6
ΔH = 881.4 - 886.9 = -5.5 kJ/mol

COC(=O)C(N)C(=O)NCC(C)=O + Cl (hydrogen chloride) → COC(=O)C(N)Cl + CC(=O)CNC=O
Broken: C-C in COC(=O)C(N)C(=O)NCC(C)=O 289.1, Cl-H in Cl (hydrogen chloride) 431.1
Formed: C-Cl in COC(=O)C(N)Cl 279.8, C-H in CC(=O)CNC=O 397.2
ΔH = 720.2 - 677.0 = 43.2 kJ/mol